## Calculated reaction enthalpies from bond strengths (gas phase, 298.15 K, bond dissociation enthalpies in kcal/mol, ±0.6 kcal/mol)

Fc1nc2ccc(C3CC3)cc2[nH]1 + hydrogen fluoride, F -> Fc1ccc2nc(F)[nH]c2c1 + cyclopropane, C1CC1: ΔH 14.2 kcal/mol
  broken: C-C in Fc1nc2ccc(C3CC3)cc2[nH]1 112.7, F-H in hydrogen fluoride, F 136.3
  formed: C-F in Fc1ccc2nc(F)[nH]c2c1 126.1, C-H in cyclopropane, C1CC1 108.7

Fc1nc2ccc(S)cc2[nH]1 + methane, C -> Cc1nc2ccc(S)cc2[nH]1 + hydrogen fluoride, F: ΔH -11.9 kcal/mol
  broken: C-F in Fc1nc2ccc(S)cc2[nH]1 129.8, C-H in methane, C 104.7
  formed: C-C in Cc1nc2ccc(S)cc2[nH]1 110.1, F-H in hydrogen fluoride, F 136.3

N#Cc1ccc2nc(-c3ccccc3)[nH]c2c1 + chlorine, ClCl -> hydrogen chloride, Cl + N#Cc1ccc2nc(-c3cccc(Cl)c3)[nH]c2c1: ΔH -28.8 kcal/mol
  broken: H-C in N#Cc1ccc2nc(-c3ccccc3)[nH]c2c1 113.0, Cl-Cl in chlorine, ClCl 57.8
  formed: H-Cl in hydrogen chloride, Cl 103.0, C-Cl in N#Cc1ccc2nc(-c3cccc(Cl)c3)[nH]c2c1 96.6